Computed reaction enthalpies from bond strengths (isolated molecules, 298.15 K, bond dissociation enthalpies in kJ/mol, ±2 kJ/mol)

Sc1cnc(C2CC2)cn1 + BrBr → Sc1cnc(Br)cn1 + BrC1CC1: ΔH 13.0 kJ/mol
  broken: C-C in Sc1cnc(C2CC2)cn1 469.8, Br-Br in BrBr 192.5
  formed: C-Br in Sc1cnc(Br)cn1 325.0, C-Br in BrC1CC1 324.3